Reaction thermochemistry (computed, gas phase, 298.15 K, from a machine-learned potential, ±0.03 eV)

{"reaction": "CC(C)c1cccnc1N + nitric acid, O[N+](=O)[O-] → CC(C)c1cc([N+](=O)[O-])cnc1N + water, O", "reaction_enthalpy_ev": -1.364, "delta_g_ev": -1.305}
{"reaction": "CC(C)CNC(=O)NCN + methane, C → propane, CCC + CCNC(=O)NCN", "reaction_enthalpy_ev": 0.187, "delta_g_ev": 0.095}
{"reaction": "OCc1cc(Cl)ccn1 + chlorine, ClCl → OCc1cc(Cl)cc(Cl)n1 + hydrogen chloride, Cl", "reaction_enthalpy_ev": -1.286, "delta_g_ev": -1.267}
{"reaction": "COCC(C)(C)C + methane, C → ethane, CC + COCC(C)C", "reaction_enthalpy_ev": 0.233, "delta_g_ev": 0.178}
{"reaction": "CNC(=O)C(N)C(C)(C)C + chlorine, ClCl → CNC(=O)C(N)C(C)(C)CCl + hydrogen chloride, Cl", "reaction_enthalpy_ev": -1.264, "delta_g_ev": -1.218}
{"reaction": "C#CN1CCC(C(C)C)CC1=O + chlorine, ClCl → C#CN1CCC(C(C)CCl)CC1=O + hydrogen chloride, Cl", "reaction_enthalpy_ev": -1.243, "delta_g_ev": -1.203}
{"reaction": "O=CN(CCO)CC(F)(F)F + chlorine, ClCl → O=CN(CC(F)(F)F)C(Cl)CO + hydrogen chloride, Cl", "reaction_enthalpy_ev": -1.245, "delta_g_ev": -1.189}
{"reaction": "OCCCC(Cl)Cl + methane, C → CC(Cl)Cl + 1-propanol, CCCO", "reaction_enthalpy_ev": 0.146, "delta_g_ev": 0.036}
{"reaction": "COCOCCC#N + methane, C → CCC#N + COCOC", "reaction_enthalpy_ev": 0.219, "delta_g_ev": 0.134}
{"reaction": "CSc1ccc(OC(C)=O)cc1 + hydrogen peroxide, OO → CC(=O)Oc1ccc(S(C)=O)cc1 + water, O", "reaction_enthalpy_ev": -2.239, "delta_g_ev": -2.162}
{"reaction": "CN=C(CCO)c1ccc([N+](=O)[O-])cc1 + hydrogen, [H][H] → CNC(CCO)c1ccc([N+](=O)[O-])cc1", "reaction_enthalpy_ev": -0.886, "delta_g_ev": -0.491}
{"reaction": "Clc1ccc(C=CC2CCC2)cc1 + hydrogen, [H][H] → CCCCC=Cc1ccc(Cl)cc1", "reaction_enthalpy_ev": -1.453, "delta_g_ev": -1.145}